# Isomers, calculated (gas phase, 298.15 K)

## C11H13F3O2 (±0.011 eV)

isomer: ΔH relative to the lowest isomer listed (eV)
C#C[C@@]1(OC(F)(F)F)CCC[C@@H](C=O)CC1: 0.000
C#C[C@@]1(OC(F)(F)F)CCC[C@H](C=O)CC1: 0.038

## C9H17NOS (±0.01 eV)

C1C[C@@H]2CCSCN[C@@H]2CCO1: 0.000
C1C[C@@H]2CCSCN[C@H]2CCO1: 0.008

## C10H9F2N3O2 (±0.03 eV)

N#C[C@@](N)(Cc1ccc([N+](=O)[O-])cc1)C(F)F: 0.000
N#C[C@@](N)(CC(F)F)c1ccc([N+](=O)[O-])cc1: 0.024

## C8H12ClF3N2O3 (±0.012 eV)

O=C(CCl)N[C@@H]1C[C@H](O)[C@@H](C(F)(F)F)N[C@@H]1O: 0.000
O=C(CCl)N[C@@H]1C[C@@H](O)[C@H](C(F)(F)F)N[C@@H]1O: 0.031
O=C(CCl)N[C@@H]1C[C@@H](O)[C@H](C(F)(F)F)N[C@H]1O: 0.044
O=C(CCl)N[C@@H]1C[C@@H](O)[C@@H](C(F)(F)F)N[C@H]1O: 0.046